# Electron affinities of radicals (calculated, gas phase, 298.15 K, ±2 kJ/mol)

radical: anion, electron affinity (kJ/mol)
[O]C(=O)c1cc2cccc(C(F)(F)F)c2[nH]1: O=C([O-])c1cc2cccc(C(F)(F)F)c2[nH]1, 399.1
O=C(O)C1=Cc2cccc(C(F)(F)F)c2[N]1: O=C(O)c1cc2cccc(C(F)(F)F)c2[n-]1, 320.0
CN(C)c1cc([NH])no1: CN(C)c1cc([NH-])no1, 174.2
C=CO[C](C=CF)C(=O)OC: C=CO[C-](C=CF)C(=O)OC, 175.3
C=CC=C(C=O)C(=O)[CH]Cl: C=CC=C(C=O)C(=O)[CH-]Cl, 247.1
N#CN1C[C](C(=O)O)CC1=O: N#CN1C[C-](C(=O)O)CC1=O, 249.6
N#CN1CC(C([O])=O)CC1=O: N#CN1CC(C(=O)[O-])CC1=O, 420.6
N#CN1CC(C(=O)O)[CH]C1=O: N#CN1CC(C(=O)O)[CH-]C1=O, 291.9